Calculated positions (Å), a relaxed molecule. Atoms in no particular order

25
C10H11NO3
C -1.307 -0.885 0.233
H 1.393 -2.561 0.947
O 1.940 -1.778 0.844
H -4.401 -0.519 -2.110
C 2.080 2.941 0.246
O -3.871 -0.952 0.928
H -5.560 -1.265 -0.979
H 0.637 -0.505 1.825
H 3.712 -0.473 0.022
N 3.355 2.876 -0.151
C 1.316 1.831 0.573
O -2.305 -1.065 -0.698
H -1.644 -0.780 1.254
C 1.894 0.567 0.495
H 4.930 1.618 -0.540
C -3.589 -1.084 -0.229
C 1.072 -0.654 0.831
C -0.037 -0.844 -0.156
H 0.285 1.952 0.880
C -4.545 -1.293 -1.360
H 1.651 3.935 0.303
H -4.346 -2.253 -1.830
C 3.218 0.483 0.090
H 0.229 -0.954 -1.200
C 3.896 1.660 -0.220

Bonds of each atom but hydrogen, with their lengths:
C1: O12 1.377, H13 1.080, C18 1.329
O3: H2 0.961, C17 1.420
C5: N10 1.337, C11 1.387, H21 1.084
O6: C16 1.198
N10: C5 1.337, C25 1.333
C11: C5 1.387, C14 1.392, H19 1.083
O12: C1 1.377, C16 1.367
C14: C11 1.392, C17 1.510, C23 1.387
C16: O6 1.198, O12 1.367, C20 1.496
C17: O3 1.420, H8 1.095, C14 1.510, C18 1.497
C18: C1 1.329, C17 1.497, H24 1.083
C20: H4 1.087, H7 1.085, C16 1.496, H22 1.087
C23: H9 1.078, C14 1.387, C25 1.393
C25: N10 1.333, H15 1.083, C23 1.393

Double bonds: C1=C18, O6=C16
Aromatic bonds: C5:N10, C5:C11, N10:C25, C11:C14, C14:C23, C23:C25

SMILES: CC(=O)O/C=C/[C@@H](O)c1ccncc1

Atoms in the order of the SMILES: C20, C16, O6, O12, C1, C18, C17, O3, C14, C11, C5, N10, C25, C23